**Isomers, computed (isolated molecules, 298.15 K)**

C7H17N3S (±0.9 kJ/mol)

isomer	ΔH relative to the lowest isomer listed (kJ/mol)
CN(C)[C@@]1(CN)CC[C@@H](S)N1	4
CN(C)[C@@]1(CN)CC[C@H](S)N1	0

C3H4ClNO3 (±0.8 kJ/mol)

isomer	ΔH relative to the lowest isomer listed (kJ/mol)
O=[N+]([O-])[C@@H]1O[C@@H]1CCl	3
O=[N+]([O-])[C@@H]1O[C@H]1CCl	0

C6H8F3NO3 (±1 kJ/mol)

isomer	ΔH relative to the lowest isomer listed (kJ/mol)
CC/C=N\OC(=O)COC(F)(F)F	3
CC/C=N/OC(=O)COC(F)(F)F	0

C6H11NO3 (±1.9 kJ/mol)

isomer	ΔH relative to the lowest isomer listed (kJ/mol)
COC[C@@H]1NC(=O)[C@@H]1OC	51
CO[C@@H]1C(=O)N[C@@H]1CCO	6
COC[C@@H]1NC(=O)[C@H]1CO	0

C14H20N6O3S (±1.4 kJ/mol)

isomer	ΔH relative to the lowest isomer listed (kJ/mol)
Cc1cc(NS(=O)(=O)[C@@]23CCC[C@H]2NCOC3)nc(C#CNN)n1	10
Cc1cc(NS(=O)(=O)[C@@]23CCC[C@@H]2NCOC3)nc(C#CNN)n1	0

C9H17NO (±0.9 kJ/mol)

isomer	ΔH relative to the lowest isomer listed (kJ/mol)
C1CC[C@@H]2OCNCC[C@@H]2C1	4
C1CC[C@@H]2OCNCC[C@H]2C1	0

C12H7N5 (±3 kJ/mol)

isomer	ΔH relative to the lowest isomer listed (kJ/mol)
C(#Cn1cnnn1)c1ccc2ncccc2c1	94
C(#Cn1cncn1)c1cccc2cncnc12	0

C12H18N2O (±1 kJ/mol)

isomer	ΔH relative to the lowest isomer listed (kJ/mol)
CC(C)(C)n1cnc(/C=C\C2COC2)c1	5
CC(C)(C)n1cnc(/C=C/C2COC2)c1	0